## Computed isomers (isolated molecules, 298.15 K)

### C20H33NO2 (±1 kcal/mol)

isomer: enthalpy above the lowest of these (kcal/mol)
C[C@H](NC(=O)[C@H]1CC[C@H]2C[C@@H]3CCC[C@@H]3[C@@H]2C1)OC1CCCC1: 0.0
O=C(N[C@]12CCCCC[C@@H]1CC2)[C@H]1CC[C@H]2CCCC[C@H]2OC1: 21.3
COC(=O)[C@]1(CCCC2CCCCC2)C[C@]23CCCC[C@H]2[C@@H]3N1: 24.8

### C4H4BrNO4 (±0.5 kcal/mol)

O=C(O)CC(=O)O/N=C\Br: 0.0
O=C1O[C@H]([N+](=O)[O-])C[C@H]1Br: 31.9
O=C1O[C@H](Br)C[C@H]1[N+](=O)[O-]: 33.2
O=C(Br)CCC(=O)[N+](=O)[O-]: 36.4
O=C(/C=C/Br)OC[N+](=O)[O-]: 46.8
O=C(/C=C/[N+](=O)[O-])OCBr: 49.4

### C11H17N5O3 (±0.8 kcal/mol)

NC(=O)Nc1nc(C=O)c(COC2(N)CCCC2)[nH]1: 0.0
NC(=O)OC(=O)[C@H]1CCCC[C@H]1CCc1nnn[nH]1: 11.3
CC(C)(C)N(N)c1ccnc(N)c1C(=O)OC(N)=O: 13.5
CCOCNCc1ocnc1N(C)c1nc(N)co1: 59.0
CCO[C@H](Oc1n[nH]c(COC#N)n1)[C@H]1CCNC1: 71.3
O=[N+]([O-])[C@H]1C[C@@H](COc2ncn[nH]2)C[C@H]2CCN[C@@H]21: 89.8

### C4H7O6P (±0.2 kcal/mol)

O=C(O)C/C=C\OP(=O)(O)O: 0.0
O=C(O)C/C=C/OP(=O)(O)O: 5.2

### C8H16N2 (±0.2 kcal/mol)

NC[C@H]1CCC=C[C@@H]1CN: 0.0
NC[C@H]1CCC=C[C@H]1CN: 1.3

### C6H7NO3S (±0.5 kcal/mol)

CC(=O)Nc1oc(O)cc1S: 0.0
COc1cc(S)c(C(N)=O)o1: 1.0
COc1oc(C(N)=O)cc1S: 6.7
COC(=O)c1cc(SC)no1: 27.4
CSc1cc([N+](=O)[O-])oc1C: 72.4
COCc1ccc([N+](=O)[O-])s1: 76.1